Enthalpies of homolysis of O=C1NC(=O)C(C2CCC2)C1F (calculated, isolated molecules, 298.15 K, ±0.02 eV)

| bond | radicals formed | enthalpy of homolysis (eV) |
| --- | --- | --- |
| C-C | O=C1[CH]C(F)C(=O)N1 + [CH]1CCC1 | 3.832 |
| C-H | O=C1NC(=O)C(F)[C]1C1CCC1 + [H] | 3.973 |
| C-H | O=C1NC(=O)C(C2CCC2)[C]1F + [H] | 4.017 |
| C-H | O=C1NC(=O)C([C]2CCC2)C1F + [H] | 4.273 |
| C-H | O=C1NC(=O)C(C2[CH]CC2)C1F + [H] | 4.324 |
| C-H | O=C1NC(=O)C(C2C[CH]C2)C1F + [H] | 4.328 |
| C-F | O=C1[CH]C(C2CCC2)C(=O)N1 + [F] | 4.450 |
| N-H | O=C1[N]C(=O)C(C2CCC2)C1F + [H] | 5.292 |